## Computed geometry (isolated molecules, Å, at the energy minimum)

### CNc1ccc(N)nn1, C5H8N4

Rotational constants (GHz): 4.801, 1.064, 0.878

17
C5H8N4
C 0.89 0.78 -2.75
N 1.11 -0.23 -1.74
C 0.41 -0.14 -0.55
C 0.76 -0.97 0.54
C 0.02 -0.87 1.67
C -1.07 0.04 1.66
N -1.84 0.24 2.80
N -1.36 0.78 0.61
N -0.60 0.71 -0.50
H -0.14 0.74 -3.10
H 1.56 0.58 -3.59
H 1.07 1.80 -2.38
H 2.06 -0.51 -1.62
H 1.59 -1.65 0.46
H 0.24 -1.45 2.56
H -2.68 0.75 2.60
H -2.03 -0.60 3.33

### CN(C)CS(=O)(=O)NCCN, C5H15N3O2S

Rotational constants (GHz): 1.123, 0.715, 0.536

26
C5H15N3O2S
C -1.32 -0.12 2.23
N 0.03 0.01 1.70
C 0.93 0.48 2.74
C 0.48 -1.22 1.11
S 1.64 -0.95 -0.22
O 2.76 -0.23 0.30
O 1.81 -2.22 -0.86
N 0.90 0.03 -1.27
C -0.28 -0.43 -1.98
C -0.65 0.60 -3.03
N -0.92 1.88 -2.36
H -1.65 0.84 2.61
H -2.00 -0.42 1.43
H -1.39 -0.86 3.04
H 0.95 -0.21 3.60
H 1.94 0.57 2.34
H 0.60 1.45 3.09
H -0.36 -1.75 0.65
H 0.98 -1.91 1.80
H 0.80 0.98 -0.92
H -0.05 -1.39 -2.45
H -1.13 -0.58 -1.30
H -1.49 0.22 -3.62
H 0.19 0.74 -3.69
H -1.83 1.86 -1.92
H -0.93 2.64 -3.03

### CC(=O)[C@@H]1CCCC[C@@H](CCC(F)(F)F)[C@H]1C#N, C13H18F3NO

Rotational constants (GHz): 0.632, 0.226, 0.211

36
C13H18F3NO
C -0.22 3.16 2.11
C -0.18 2.23 0.93
O 0.54 2.45 -0.02
C -1.12 1.03 0.96
C -0.96 0.24 2.27
C 0.47 -0.23 2.54
C 0.82 -1.59 1.94
C 0.24 -1.87 0.56
C 0.28 -0.69 -0.43
C 0.46 -1.22 -1.85
C 0.57 -0.12 -2.91
C 1.09 -0.65 -4.22
F 2.33 -1.15 -4.10
F 1.15 0.31 -5.14
F 0.32 -1.63 -4.71
C -0.97 0.21 -0.33
C -2.19 -0.58 -0.53
N -3.15 -1.21 -0.67
H -1.24 3.36 2.42
H 0.29 4.09 1.86
H 0.29 2.70 2.96
H -2.13 1.46 0.96
H -1.65 -0.61 2.25
H -1.30 0.88 3.09
H 0.64 -0.27 3.62
H 1.17 0.52 2.16
H 0.48 -2.38 2.62
H 1.91 -1.68 1.90
H -0.79 -2.21 0.64
H 0.79 -2.71 0.12
H 1.14 -0.05 -0.20
H 1.37 -1.82 -1.87
H -0.37 -1.89 -2.10
H -0.39 0.34 -3.12
H 1.25 0.66 -2.58
H -0.92 0.94 -1.14

### CC(=O)[C@@H]1CCCC[C@H](CCC(F)(F)F)[C@@H]1C#N, C13H18F3NO

Rotational constants (GHz): 0.564, 0.288, 0.243

36
C13H18F3NO
C -3.45 1.02 -1.54
C -2.59 0.30 -0.53
O -3.07 -0.19 0.47
C -1.09 0.23 -0.83
C -0.88 -0.35 -2.24
C 0.56 -0.71 -2.60
C 1.65 0.18 -1.99
C 2.06 -0.25 -0.58
C 1.07 0.04 0.55
C 1.66 -0.50 1.86
C 0.87 -0.23 3.14
C 0.66 1.22 3.45
F -0.24 1.79 2.62
F 0.20 1.39 4.69
F 1.79 1.94 3.34
C -0.35 -0.49 0.31
C -0.36 -1.95 0.15
N -0.33 -3.10 0.01
H -4.40 1.27 -1.08
H -2.96 1.93 -1.90
H -3.62 0.37 -2.39
H -0.74 1.26 -0.82
H -1.25 0.39 -2.95
H -1.51 -1.23 -2.36
H 0.64 -0.69 -3.68
H 0.76 -1.74 -2.30
H 1.34 1.23 -1.99
H 2.53 0.12 -2.62
H 3.00 0.24 -0.32
H 2.27 -1.33 -0.59
H 0.96 1.13 0.63
H 1.78 -1.58 1.76
H 2.66 -0.08 1.97
H -0.11 -0.71 3.13
H 1.42 -0.65 3.99
H -0.94 -0.30 1.21

### CC(=O)[C@@H]1CCCC[C@H](CCC(F)(F)F)[C@H]1C#N, C13H18F3NO

Rotational constants (GHz): 0.643, 0.228, 0.191

36
C13H18F3NO
C -1.43 3.92 -0.58
C -0.64 2.70 -0.96
O -0.27 2.48 -2.09
C -0.29 1.72 0.16
C 1.16 2.02 0.57
C 1.58 1.32 1.86
C 2.16 -0.08 1.66
C 1.47 -0.91 0.57
C -0.07 -0.85 0.59
C -0.67 -2.20 0.18
C -0.34 -2.61 -1.25
C -0.77 -4.02 -1.55
F -0.49 -4.35 -2.82
F -0.14 -4.90 -0.77
F -2.08 -4.19 -1.37
C -0.57 0.29 -0.32
C -2.02 0.19 -0.54
N -3.17 0.15 -0.67
H -2.44 3.60 -0.30
H -0.99 4.40 0.29
H -1.48 4.61 -1.42
H -0.93 1.93 1.02
H 1.23 3.10 0.72
H 1.83 1.78 -0.25
H 0.72 1.28 2.53
H 2.33 1.93 2.38
H 2.11 -0.62 2.61
H 3.22 -0.01 1.40
H 1.79 -1.95 0.69
H 1.83 -0.59 -0.41
H -0.41 -0.65 1.61
H -1.75 -2.18 0.31
H -0.28 -2.96 0.87
H 0.73 -2.56 -1.44
H -0.84 -1.97 -1.98
H -0.09 0.19 -1.30

### C=CCC(=O)/C=C/CCO, C8H12O2

Rotational constants (GHz): 1.832, 0.708, 0.562

22
C8H12O2
C 1.35 1.19 -2.72
C 0.12 0.68 -2.72
C -0.19 -0.78 -2.52
C -0.92 -0.97 -1.21
O -2.12 -1.19 -1.17
C -0.11 -0.82 0.03
C -0.66 -0.89 1.24
C 0.08 -0.69 2.52
C -0.15 0.72 3.06
O 0.40 1.71 2.21
H 2.22 0.56 -2.60
H 1.52 2.25 -2.86
H -0.73 1.33 -2.84
H -0.83 -1.15 -3.32
H 0.74 -1.35 -2.50
H 0.96 -0.65 -0.09
H -1.73 -1.05 1.29
H -0.26 -1.41 3.27
H 1.15 -0.83 2.37
H 0.35 0.84 4.02
H -1.22 0.89 3.21
H 0.02 1.60 1.34